**Bond lengths and angles, calculated (isolated molecules, atoms numbered as in the SMILES, hydrogens last)**

**CN[C@@H]1CN(C(C)C)C[C@@H](/N=C\c2onnc2C#N)[C@@H]1NO**

bond,length (Å)
C1-N2,1.457
N2-C3,1.460
C3-C4,1.525
C4-N5,1.455
N5-C6,1.469
C6-C7,1.528
C6-C8,1.521
N5-C9,1.453
C9-C10,1.526
C10-N11,1.452
N11=C12,1.270
C12-C13,1.470
C13:O14,1.325
O14:N15,1.450
N15:N16,1.247
N16:C17,1.378
C17-C18,1.418
C18#N19,1.158
C10-C20,1.534
C20-N21,1.457
N21-O22,1.443
C20-C3,1.535
C17:C13,1.367

angle,value (degrees)
C1-N2-C3,113.0
N2-C3-C4,112.6
N2-C3-C20,109.3
C4-C3-C20,110.0
C3-C4-N5,108.7
C4-N5-C6,113.3
C4-N5-C9,109.4
C6-N5-C9,114.6
N5-C6-C7,114.3
N5-C6-C8,110.7
C7-C6-C8,110.9
N5-C9-C10,110.3
C9-C10-N11,107.5
C9-C10-C20,109.5

**NC(=O)Nc1ccncc1**

bond,length (Å)
N1-C2,1.382
C2=O3,1.211
C2-N4,1.381
N4-C5,1.395
C5:C6,1.393
C6:C7,1.390
C7:N8,1.334
N8:C9,1.336
C9:C10,1.384
C10:C5,1.396

angle,value (degrees)
N1-C2-O3,122.8
N1-C2-N4,112.6
O3-C2-N4,124.6
C2-N4-C5,127.2
N4-C5-C6,124.3
N4-C5-C10,117.8
C6-C5-C10,117.9
C5-C6-C7,117.9
C6-C7-N8,125.2
C7-N8-C9,115.9
N8-C9-C10,124.0
C9-C10-C5,119.1

**CC(=O)CC(=O)CC#N**

bond,length (Å)
C1-C2,1.500
C2=O3,1.211
C2-C4,1.521
C4-C5,1.509
C5=O6,1.204
C5-C7,1.532
C7-C8,1.459
C8#N9,1.156

angle,value (degrees)
C1-C2-O3,123.0
C1-C2-C4,116.5
O3-C2-C4,120.5
C2-C4-C5,111.8
C4-C5-O6,122.9
C4-C5-C7,117.8
O6-C5-C7,119.3
C5-C7-C8,113.2
C7-C8-N9,176.2

**Cc1ccc(CC(N)=S)cc1**

bond,length (Å)
C1-C2,1.502
C2:C3,1.397
C3:C4,1.388
C4:C5,1.396
C5-C6,1.504
C6-C7,1.521
C7-N8,1.338
C7=S9,1.646
C5:C10,1.393
C10:C11,1.393
C11:C2,1.392

angle,value (degrees)
C1-C2-C3,120.7
C1-C2-C11,121.2
C3-C2-C11,118.1
C2-C3-C4,121.1
C3-C4-C5,120.8
C4-C5-C6,120.4
C4-C5-C10,118.3
C6-C5-C10,121.2
C5-C6-C7,114.9
C6-C7-N8,115.3
C6-C7-S9,121.7
N8-C7-S9,123.0
C5-C10-C11,120.8
C10-C11-C2,121.0